Reaction enthalpies from bond strengths, computed (isolated molecules, 298.15 K, bond dissociation enthalpies in kcal/mol, machine-learned potential, ±0.5 kcal/mol):

CCCC=N + CCl -> CC(C)CC=N + Cl: ΔH -8.9 kcal/mol
  broken: C-H in CCCC=N 99.0, C-Cl in CCl 83.6
  formed: C-C in CC(C)CC=N 88.5, H-Cl in Cl 103.0

CC(=O)C(=O)CCl + OO -> CC(=O)O + O=C(O)CCl: ΔH -94.0 kcal/mol
  broken: C-C in CC(=O)C(=O)CCl 72.5, O-O in OO 50.1
  formed: C-O in CC(=O)O 109.3, C-O in O=C(O)CCl 107.3

CS(=O)COC=CC=O + N -> CS(N)=O + COC=CC=O: ΔH -1.8 kcal/mol
  broken: S-C in CS(=O)COC=CC=O 49.8, N-H in N 107.2
  formed: S-N in CS(N)=O 59.2, C-H in COC=CC=O 99.6

CC(=N)OCCCl + OO -> O + N=C(CO)OCCCl: ΔH -60.4 kcal/mol
  broken: H-C in CC(=N)OCCCl 96.3, O-O in OO 50.1
  formed: H-O in O 118.6, C-O in N=C(CO)OCCCl 88.2